Calculated bonds broken and formed (gas phase, 298.15 K, bond dissociation enthalpies in kJ/mol, ±2 kJ/mol)

NCc1nc(F)cs1 + N → NF + NCc1nccs1: ΔH 210 kJ/mol
  broken: F-C in NCc1nc(F)cs1 531, N-H in N 449
  formed: F-N in NF 292, C-H in NCc1nccs1 478